# Calculated bonds broken and formed (gas phase, 298.15 K, bond dissociation enthalpies in kJ/mol, machine-learned potential, ±2 kJ/mol)

C#CCS(=O)(=O)NCOC + ammonia (N) → COCN + C#CCS(N)(=O)=O
Broken: C-N in C#CCS(=O)(=O)NCOC 383.4, N-H in ammonia (N) 448.6
Formed: C-N in COCN 367.7, N-H in C#CCS(N)(=O)=O 448.0
ΔH = 832.0 - 815.7 = 16.3 kJ/mol